**Conformers, computed (isolated molecules, atoms numbered as in the SMILES, hydrogens last, from a machine-learned potential, ±0.1 kcal/mol)**

**Nc1ccc(C[C@H](CCl)CC=O)cc1**

conformer	shape	energy above the lowest (kcal/mol)
1	H15-N1-C2-C3 -156°; C4-C5-C6-C7 -74°; C5-C6-C7-C8 -56°; C6-C7-C8-Cl9 -64°; C6-C7-C10-C11 -166°	0.00
2	H15-N1-C2-C3 -27°; C4-C5-C6-C7 -76°; C5-C6-C7-C8 -61°; C6-C7-C8-Cl9 -65°; C6-C7-C10-C11 -73°	0.19
3	H15-N1-C2-C3 -157°; C4-C5-C6-C7 -106°; C5-C6-C7-C8 179°; C6-C7-C8-Cl9 173°; C6-C7-C10-C11 61°	0.82
4	H15-N1-C2-C3 -156°; C4-C5-C6-C7 -70°; C5-C6-C7-C8 -67°; C6-C7-C8-Cl9 173°; C6-C7-C10-C11 -73°	0.96
5	H15-N1-C2-C3 157°; C4-C5-C6-C7 -85°; C5-C6-C7-C8 69°; C6-C7-C8-Cl9 171°; C6-C7-C10-C11 -67°	1.31

**O=CC[C@H](Br)CC(=O)O**

conformer	shape	energy above the lowest (kcal/mol)
1	O1-C2-C3-C4 3°; C2-C3-C4-Br5 -171°; C3-C4-C6-C7 60°; C4-C6-C7-O8 -50°; C6-C7-O9-H16 178°	0.00
2	O1-C2-C3-C4 1°; C2-C3-C4-Br5 -170°; C3-C4-C6-C7 -171°; C4-C6-C7-O8 22°; C6-C7-O9-H16 -177°	0.24
3	O1-C2-C3-C4 -12°; C2-C3-C4-Br5 -72°; C3-C4-C6-C7 -69°; C4-C6-C7-O8 0°; C6-C7-O9-H16 179°	0.44
4	O1-C2-C3-C4 -114°; C2-C3-C4-Br5 -174°; C3-C4-C6-C7 -77°; C4-C6-C7-O8 -17°; C6-C7-O9-H16 179°	1.33
5	O1-C2-C3-C4 -14°; C2-C3-C4-Br5 -75°; C3-C4-C6-C7 -67°; C4-C6-C7-O8 87°; C6-C7-O9-H16 177°	1.50

16
O=CC[C@H](Br)CC(=O)O conformer 1, 0.00 kcal/mol
O -2.317 -0.375 1.168
C -2.258 -0.259 -0.033
C -1.179 0.488 -0.766
C -0.105 1.036 0.153
Br 1.071 2.204 -0.890
C 0.743 0.005 0.884
C 1.506 -0.919 -0.028
O 1.036 -1.529 -0.955
O 2.797 -1.023 0.328
H -3.034 -0.706 -0.677
H -1.664 1.307 -1.303
H -0.754 -0.174 -1.521
H -0.550 1.694 0.893
H 1.438 0.508 1.550
H 0.071 -0.609 1.487
H 3.200 -1.648 -0.290

16
O=CC[C@H](Br)CC(=O)O conformer 2, 0.24 kcal/mol
O 1.759 -1.834 -0.028
C 1.971 -1.075 -0.942
C 0.982 -0.068 -1.464
C -0.334 -0.059 -0.714
Br -1.588 1.071 -1.705
C -0.212 0.460 0.702
C -1.470 0.250 1.499
O -2.320 -0.564 1.259
O -1.518 1.071 2.566
H 2.941 -1.090 -1.469
H 0.819 -0.299 -2.520
H 1.453 0.919 -1.448
H -0.794 -1.042 -0.710
H 0.063 1.513 0.718
H 0.574 -0.102 1.212
H -2.327 0.849 3.043

16
O=CC[C@H](Br)CC(=O)O conformer 3, 0.44 kcal/mol
O -1.660 -2.270 -1.364
C -2.088 -1.438 -0.605
C -1.225 -0.464 0.154
C 0.249 -0.804 0.114
Br 0.571 -2.371 1.240
C 1.147 0.311 0.613
C 1.158 1.498 -0.313
O 0.546 1.596 -1.345
O 1.963 2.470 0.154
H -3.175 -1.325 -0.447
H -1.380 0.511 -0.320
H -1.587 -0.385 1.181
H 0.531 -1.122 -0.884
H 0.845 0.647 1.606
H 2.175 -0.039 0.709
H 1.931 3.187 -0.493

16
O=CC[C@H](Br)CC(=O)O conformer 4, 1.33 kcal/mol
O 1.041 2.261 -0.504
C 0.969 1.554 0.472
C 1.509 0.142 0.504
C 0.414 -0.906 0.656
Br 1.272 -2.651 0.868
C -0.529 -0.981 -0.532
C -1.527 0.147 -0.520
O -1.786 0.831 0.437
O -2.134 0.284 -1.708
H 0.510 1.921 1.403
H 2.070 -0.034 -0.413
H 2.188 0.064 1.355
H -0.149 -0.760 1.573
H -1.105 -1.907 -0.502
H 0.018 -0.977 -1.473
H -2.762 1.013 -1.617